Geometry (computed, isolated molecules, Å, at the energy minimum)

CN(C)c1ccc(OS(C)(=O)=O)o1, C7H11NO4S

24
C7H11NO4S
H 1.712 -0.368 2.320
C -0.596 -2.771 -0.163
H 0.822 -2.889 2.222
O 0.971 1.663 -1.728
N -0.466 -1.808 0.924
H -1.698 1.782 -2.550
H -2.191 3.287 -1.715
H 2.483 1.772 0.760
C -1.538 2.418 -1.686
S 0.106 3.036 -1.745
C 0.999 0.948 -0.574
H -1.672 1.870 -0.759
H -0.862 -2.255 -1.080
O 0.375 3.758 -0.553
C 1.330 -0.091 1.355
H -0.918 -3.199 2.389
H 0.333 -3.330 -0.326
C 1.742 1.025 0.544
C 0.358 -0.734 0.652
H -0.234 -1.685 2.991
C -0.174 -2.429 2.201
O 0.135 -0.108 -0.541
H -1.390 -3.471 0.087
O 0.373 3.581 -3.025

Rotational constants (GHz): 1.823, 0.374, 0.345

C=CCCC[C@@H](Br)CCl, C7H12BrCl

21
C7H12BrCl
H -1.834 2.696 -0.661
C 2.562 -0.523 0.494
H 1.460 -1.306 2.084
H -0.330 0.787 1.116
H 0.380 -2.859 0.365
C -1.052 0.311 0.447
C -0.956 -1.203 0.590
H -2.046 0.649 0.748
H -0.759 2.683 -2.075
C 0.410 -1.779 0.205
Br -2.045 0.123 -2.238
Cl 0.408 3.145 -0.094
H 3.336 -0.110 1.124
H 0.602 -1.629 -0.859
H -1.168 -1.458 1.631
H 2.663 -0.381 -0.575
H 0.210 0.523 -1.305
H -1.728 -1.680 -0.015
C 1.527 -1.188 1.007
C -0.880 2.351 -1.050
C -0.761 0.846 -0.940

Rotational constants (GHz): 0.906, 0.673, 0.435

C[Si](C)(c1nnns1)[C@@H](O)S, C4H9N3OS2Si

20
C4H9N3OS2Si
S -1.579 -0.610 -2.315
H -0.708 1.290 2.154
H 0.494 0.135 2.750
H -1.210 -0.319 2.676
C 0.229 -2.193 0.376
C 1.204 0.609 -0.352
C -0.422 0.239 2.168
H -0.373 -0.106 -2.606
Si -0.201 -0.390 0.436
N 3.161 1.696 -1.254
H 0.452 -2.515 -0.640
C -1.693 0.071 -0.627
H -2.577 -0.432 -0.226
H 1.087 -2.414 1.013
H -0.612 -2.788 0.737
S 2.864 0.281 -0.394
N 2.077 2.327 -1.472
H -1.173 1.918 -0.873
N 0.949 1.746 -0.978
O -1.968 1.454 -0.573

Rotational constants (GHz): 0.985, 0.561, 0.490

COC(=O)[C@@]1(Cc2cnn[nH]2)CN[C@@H](N)C[C@@H]1C(=O)O, C11H17N5O4

37
C11H17N5O4
C 2.138 -1.534 -0.364
O 2.253 0.913 1.971
O 1.115 2.707 1.319
C 0.275 0.205 -0.550
N 2.787 -3.022 1.162
H -0.056 1.111 -2.471
H 1.946 -3.112 -1.905
H 0.574 2.218 -1.251
C 0.102 0.554 0.951
H -1.033 3.153 0.381
C 2.176 -2.797 -0.903
C -1.667 2.277 0.216
H 0.171 -0.371 1.519
C -0.131 1.402 -1.426
H -2.541 -2.738 -0.799
C -0.612 -0.980 -0.939
N -1.472 1.889 -1.170
N -3.084 2.557 0.373
H 2.413 0.565 -0.653
C -1.276 1.182 1.207
O -0.930 -1.208 -2.079
C 1.713 -0.224 -0.933
N 2.574 -3.677 0.055
H 1.742 -0.308 -2.019
N 2.525 -1.731 0.915
H -1.826 -3.480 0.664
H -0.981 -3.581 -0.906
C 1.258 1.381 1.464
O -0.935 -1.765 0.090
H -3.341 3.323 -0.237
C -1.622 -2.973 -0.272
H -1.321 1.566 2.229
H 1.912 3.109 1.690
H -3.286 2.843 1.322
H 2.623 -1.028 1.635
H -2.022 0.390 1.126
H -2.160 1.183 -1.414

Rotational constants (GHz): 0.543, 0.298, 0.233

COC(=O)[C@@]1(Cc2cnn[nH]2)CN[C@@H](N)C[C@H]1C(=O)O, C11H17N5O4

37
C11H17N5O4
H -1.049 -4.430 -0.325
H 0.663 1.102 -2.284
C -2.221 1.240 -0.719
C 2.203 1.630 -0.962
C -0.352 0.194 3.291
O -0.232 -0.229 1.923
H -3.240 2.104 0.584
H 1.109 -1.131 -1.624
C -1.973 -1.257 -0.416
H -2.928 -1.415 -0.918
N 4.430 1.749 -0.967
N 2.682 2.302 0.109
C -1.337 0.034 -0.933
C 0.756 1.395 -1.238
C -1.054 -2.441 -0.685
H -0.904 -2.529 -1.766
C 3.345 1.283 -1.644
H 0.181 -2.227 0.905
H 1.875 -0.926 -0.063
O 0.237 1.893 1.417
C 0.101 0.287 -0.387
N 4.020 2.369 0.103
H -0.610 -0.699 3.848
H -1.225 -0.047 -2.016
C 0.908 -1.028 -0.553
O -2.737 1.281 0.528
H 2.146 2.698 0.864
H 0.589 0.609 3.640
O -2.440 2.092 -1.539
N 0.274 -2.251 -0.103
N -1.690 -3.653 -0.227
H -1.924 -3.578 0.755
H 0.200 2.324 -1.120
H -2.166 -1.186 0.655
H -1.134 0.944 3.377
C 0.051 0.753 1.061
H 3.446 0.744 -2.568

Rotational constants (GHz): 0.485, 0.260, 0.239

COC(=O)[C@@]1(Cc2cnn[nH]2)CN[C@H](N)C[C@H]1C(=O)O, C11H17N5O4

37
C11H17N5O4
H 2.321 -3.487 -1.392
H 4.656 0.432 0.220
N -1.115 4.247 0.802
H 0.740 0.769 2.007
H -1.175 -1.946 1.353
H -1.056 1.384 -1.154
H -2.586 2.059 2.576
O 1.844 -3.169 -0.615
C -0.776 2.100 1.305
C -0.138 0.751 1.356
H 3.988 0.979 -1.346
N -2.972 -2.608 -0.413
C 0.285 0.139 -0.007
N -2.075 3.886 1.604
N -0.320 3.180 0.628
C 0.564 -1.363 0.206
C 1.545 0.873 -0.436
H -1.398 -2.178 -1.664
H -3.419 -2.249 0.423
N -1.995 -0.408 -0.654
O 1.559 1.878 -1.107
C 3.869 0.996 -0.266
C -1.902 2.577 1.928
H -3.634 -2.519 -1.171
C 1.367 -1.951 -0.933
H 1.173 -1.497 1.101
H -2.763 -0.174 -1.270
O 2.647 0.338 0.098
C -0.805 0.330 -1.066
C -1.773 -1.854 -0.681
H 0.436 3.219 -0.040
C -0.734 -2.172 0.381
H -0.507 -3.236 0.366
H -0.411 -0.002 -2.032
H -0.866 0.089 1.818
H 3.861 2.026 0.081
O 1.568 -1.439 -2.005

Rotational constants (GHz): 0.468, 0.304, 0.209